**Acidities, calculated (gas phase, 298.15 K, from a machine-learned potential, ±3 kJ/mol)**

**CC(=O)Nc1cc2ccc(C3CC3)cc2o1**

ion formed	atom	deprotonation enthalpy (kJ/mol)
CC(=O)[N-]c1cc2ccc(C3CC3)cc2o1	N	1413
[CH2-]C(=O)Nc1cc2ccc(C3CC3)cc2o1	C	1514

**CC(=O)Nc1cc2ccc(C=O)cc2o1**

ion formed	atom	deprotonation enthalpy (kJ/mol)
CC(=O)[N-]c1cc2ccc(C=O)cc2o1	N	1376
[CH2-]C(=O)Nc1cc2ccc(C=O)cc2o1	C	1479

**CC(=O)Nc1cc2ccc(S(C)(=O)=O)cc2o1**

ion formed	atom	deprotonation enthalpy (kJ/mol)
CC(=O)[N-]c1cc2ccc(S(C)(=O)=O)cc2o1	N	1371
[CH2-]C(=O)Nc1cc2ccc(S(C)(=O)=O)cc2o1	C	1475
[CH2-]S(=O)(=O)c1ccc2cc(NC(C)=O)oc2c1	C	1520